Calculated geometry (gas phase, Å, at the energy minimum)

26
C11H10F2N2O
H 2.2805 -0.8130 -4.2863
C 0.3661 -1.2938 -2.4763
N -1.7175 0.5003 3.2938
H -1.1946 1.9570 5.2993
C -0.5824 -1.5782 -0.2819
C -0.2942 -2.0859 -1.5345
H 0.7203 -0.2208 -4.9119
F 0.7880 1.8996 5.0710
C 0.1209 1.2092 2.1654
C -0.5329 0.2785 1.3833
H 0.6858 1.5335 -0.6469
H -0.5559 -3.0991 -1.8024
C -0.2315 -0.2666 0.0613
C 0.4227 0.5126 -0.8879
H -2.3444 -0.7364 1.8143
H -1.0605 -2.2189 0.4477
C 1.2930 -1.1094 -4.6428
N -1.6156 -0.1113 2.1052
O 0.6108 -1.8826 -3.6730
C -0.6587 1.3007 3.3329
H 1.0414 1.7176 1.9441
H 1.3986 -1.7485 -5.5124
C 0.7281 0.0108 -2.1498
F -0.4611 3.4611 4.2119
C -0.4408 2.1392 4.5371
H 1.2339 0.6445 -2.8613

Structure: COc1ccc(-c2cc(C(F)F)n[nH]2)cc1

33
C14H16N2O
H 2.3255 -3.0305 -1.2630
C 0.1924 -1.1463 -0.4823
H -0.3009 2.8119 -0.8950
H -0.5763 -0.2004 2.1322
C 1.3690 -4.8942 -1.8927
C -0.0022 -1.6788 -1.7773
C 0.3994 -3.0108 -2.2911
N -0.6223 -0.8036 -2.5658
H 1.8958 -5.4941 -1.1546
C -0.6760 5.4321 3.1326
H -0.4843 4.5570 0.8011
C 0.0110 -4.2800 -1.4919
H -1.3301 1.0573 -2.1508
C -0.5454 0.8413 1.8439
N -0.8103 0.2801 -1.7879
C -0.6267 1.8220 2.8128
H -1.5161 5.6942 2.4875
H 0.0705 -3.1008 -3.3260
C 1.8767 -3.4611 -2.1585
C -0.4189 2.5228 0.1413
O -0.7013 4.0594 3.4729
H -0.9020 -4.7971 -1.7785
H -0.0210 -4.0612 -0.4244
H -0.7558 5.9740 4.0687
H 0.2593 5.6974 2.6372
C -0.6126 3.1713 2.4496
H 2.5342 -3.2881 -3.0073
C -0.3449 0.1247 -0.5245
H -0.7106 1.5697 3.8600
H 1.2869 -5.4605 -2.8192
H 0.6862 -1.6060 0.3561
C -0.5096 3.5231 1.1075
C -0.4400 1.1749 0.4873

Structure: COc1ccc(-c2cc(C3CCC3)n[nH]2)cc1

27
C11H12N2OS
C 1.3513 -1.9848 -1.1714
C -0.3150 0.9235 0.5347
H -1.1625 4.2089 3.9425
H 2.3569 -2.3463 -1.3182
H 2.2456 -3.6279 -3.1958
H -2.1554 0.5204 1.5016
N -1.4118 1.1597 1.2931
O 0.3374 -3.8222 -2.4029
C -1.0916 4.9160 3.1216
H -2.0249 4.9257 2.5668
C -0.2355 2.8979 1.5300
C 1.6335 -4.3387 -2.6385
H 1.4161 2.2381 0.1691
C -1.2203 -1.0131 -0.7546
H -1.8706 -2.7227 -1.8870
C -0.1302 -0.3112 -0.2252
H 2.0011 -0.2943 -0.0311
S 0.2787 4.4865 2.0392
C -1.0336 -2.1808 -1.4712
C 0.4800 2.0446 0.6607
H -0.8719 5.9101 3.5025
C 0.2552 -2.6734 -1.6849
C 1.1483 -0.8147 -0.4453
N -1.3836 2.3562 1.9232
H 1.4942 -5.2372 -3.2295
H 2.1320 -4.5927 -1.7017
H -2.2236 -0.6279 -0.6276

Structure: COc1ccc(-c2cc(SC)n[nH]2)cc1

28
C12H12N3P
H -4.1978 -2.3185 -0.5062
H 1.7154 -0.9681 -0.9348
C -2.9494 -2.5960 -2.2305
C -1.0746 -1.0296 -0.8771
H 3.1047 4.2872 1.7950
H 3.3508 2.8976 0.7088
H 2.2882 0.8845 3.8606
H 2.0156 4.0354 0.4294
C 2.7697 1.6409 3.2430
C -0.2650 0.7864 0.7898
N -4.6901 -4.0460 -3.4895
H -2.5308 -0.9486 0.6983
H -1.5001 -2.6952 -3.8107
C -2.3109 -1.3204 -0.2923
P 1.4966 2.5439 2.2742
N 1.2326 -0.3021 -0.3590
H -1.1897 1.1692 1.1842
C -0.1064 -0.2066 -0.1581
C 1.0396 1.2274 1.0985
H 0.1414 -1.2866 -2.6370
C -3.9122 -3.3987 -2.9263
C -1.7188 -2.3135 -2.8244
N 1.9484 0.5437 0.3942
C -0.7935 -1.5314 -2.1515
C 2.6061 3.5292 1.1912
H 3.4984 1.1625 2.5900
C -3.2448 -2.0932 -0.9612
H 3.2763 2.3464 3.9014

Structure: CP(C)c1cc(-c2ccc(C#N)cc2)[nH]n1

29
C11H12N3O2P
H 4.6396 -0.5277 -0.4092
N 0.7296 -1.1994 -0.0472
C -3.9484 -0.1196 1.6615
N -5.3008 -0.1210 2.2297
H 4.5833 1.0152 0.4691
C 0.7070 0.9310 -0.5064
C 3.6467 0.0596 -3.0564
P 3.3671 1.1789 -1.6268
H 2.8463 0.1906 -3.7828
H -2.0808 1.5406 -0.5946
H 3.6829 -0.9830 -2.7439
H 0.4741 -2.1422 0.1858
C -2.3462 0.8240 0.1694
C -1.7559 -1.0478 1.5707
N 1.9287 -0.9698 -0.5991
C -0.0532 -0.0928 0.0267
C -3.6253 0.8280 0.7019
H -4.3699 1.5397 0.3830
H 4.5875 0.3312 -3.5348
H -1.0248 -1.7541 1.9395
C 1.9333 0.3388 -0.8765
C 4.6874 0.5555 -0.5123
C -1.3976 -0.1114 0.5953
H 0.4362 1.9686 -0.5902
O -5.5551 -0.9585 3.0829
C -3.0346 -1.0610 2.1068
O -6.0887 0.7160 1.8153
H 5.6559 0.8422 -0.9216
H -3.3244 -1.7717 2.8642

Structure: CP(C)c1cc(-c2ccc([N+](=O)[O-])cc2)[nH]n1